Distorted molecules: computed forces (eV/Å, ±0.009) and positions (Å); atoms in the order of the SMILES, hydrogens last

O=C(Cc1ccccc1)OCCc1ccccc1

Energy above the relaxed shape: 1.97 eV

34
forces, positions
O -0.72 0.10 -0.88 -0.68 -0.31 3.27
C 1.86 1.14 4.08 -0.70 -0.98 2.25
C -4.42 -0.21 0.31 -1.84 -1.54 1.62
C 0.97 -2.21 -3.44 -2.26 -0.67 0.49
C -1.37 4.42 0.84 -2.07 -1.13 -0.87
C 1.13 -4.06 2.68 -2.34 -0.24 -1.97
C -2.13 4.13 0.12 -2.76 0.97 -1.72
C -0.03 0.50 1.29 -3.03 1.42 -0.43
C -0.29 1.57 0.76 -2.76 0.59 0.65
O 1.80 -1.04 -2.10 0.41 -1.39 1.71
C 0.11 0.62 0.44 1.68 -0.87 2.17
C 0.82 -0.16 0.60 1.88 0.57 1.60
C 3.60 -0.76 -0.17 1.97 0.54 0.10
C -2.39 1.18 0.03 3.29 0.12 -0.45
C -2.02 0.41 -1.17 3.38 0.11 -1.81
C 6.68 -1.85 -3.76 2.21 0.50 -2.60
C -2.58 0.91 -1.46 1.08 0.86 -2.08
C -0.78 -0.20 4.03 0.96 0.89 -0.75
H 1.67 -0.08 -0.80 -2.74 -1.55 2.35
H 0.29 -0.50 -0.16 -1.68 -2.54 1.28
H 1.10 -2.91 -0.15 -1.68 -2.02 -1.14
H 0.27 -0.36 -1.62 -2.22 -0.64 -2.93
H 0.23 0.11 -0.38 -3.06 1.64 -2.51
H 0.36 -0.86 -0.84 -3.42 2.43 -0.15
H -0.15 -0.09 -0.13 -2.87 0.98 1.66
H -1.36 0.94 0.72 2.49 -1.58 1.78
H 0.54 -0.31 -0.77 1.59 -0.79 3.28
H -1.26 -0.65 -0.90 2.81 1.01 2.10
H -0.19 -0.06 0.46 1.04 1.20 1.86
H 0.04 -0.30 0.68 4.18 -0.02 0.12
H 0.46 0.02 0.02 4.25 -0.19 -2.36
H -0.97 -0.02 2.05 2.46 0.51 -3.74
H -0.81 0.30 -0.20 0.30 1.13 -2.74
H -0.46 0.30 -0.18 0.04 1.13 -0.25

Bond to hydrogen, length, relaxed length, force on H away from its neighbour:
C3–H19 1.16 1.09 -1.80
C3–H20 1.07 1.09 0.56
C5–H21 1.01 1.08 3.03
C6–H22 1.05 1.08 1.65
C7–H23 1.08 1.09 0.28
C8–H24 1.12 1.08 -1.11
C9–H25 1.09 1.09 -0.14
C11–H26 1.15 1.09 -1.79
C11–H27 1.12 1.09 -0.83
C12–H28 1.14 1.10 -1.67
C12–H29 1.08 1.09 0.22
C14–H30 1.07 1.08 0.44
C15–H31 1.07 1.09 0.36
C16–H32 1.17 1.09 -2.21
C17–H33 1.06 1.09 0.80
C18–H34 1.07 1.09 0.38

C#C/C=C\[C@H](OC=C)[C@@H]1CO1

Energy above the relaxed shape: 11.12 eV

21
forces, positions
C -0.35 -0.14 -0.67 -3.18 0.53 -1.10
C 1.88 -0.16 0.98 -2.47 -0.46 -1.11
C -30.47 -6.42 -18.88 -1.30 -1.41 -0.91
C 24.21 -4.90 9.87 -0.37 -1.23 -0.40
C 4.76 17.92 8.92 0.16 -0.33 0.30
O -0.69 0.14 -3.75 1.56 0.29 0.08
C 3.37 -1.78 1.32 1.72 1.09 -1.15
C -3.01 -2.27 2.24 0.83 1.38 -2.12
C -6.64 -1.78 -1.87 0.24 -0.22 1.88
C -1.40 1.52 -4.42 1.28 0.07 3.00
O 2.00 -7.05 0.66 1.01 -1.10 2.42
H 0.35 -0.46 0.32 -3.87 1.33 -1.32
H 1.04 2.67 2.96 -1.57 -2.42 -1.73
H 0.14 -0.22 -0.65 0.31 -2.10 -0.32
H 0.77 -3.08 -1.03 -0.45 0.82 0.32
H -4.17 -0.22 0.34 3.00 1.26 -1.27
H 4.05 1.78 -0.87 -0.41 0.94 -1.96
H -0.36 0.37 -0.42 1.23 1.81 -3.01
H 3.26 1.17 0.64 -1.04 -0.47 2.06
H -0.45 1.36 3.37 0.79 0.09 3.88
H 1.70 1.53 0.95 2.06 0.50 2.45

Bond to hydrogen, length, relaxed length, force on H away from its neighbour:
C1–H12 1.08 1.06 -0.63
C3–H13 1.33 1.08 -4.07
C4–H14 1.11 1.08 0.21
C5–H15 1.30 1.10 -3.10
C7–H16 1.30 1.08 -4.18
C8–H17 1.33 1.08 -4.48
C8–H18 1.07 1.08 0.36
C9–H19 1.32 1.09 -3.30
C10–H20 1.01 1.08 3.19
C10–H21 1.05 1.08 1.40